## Bond strengths of CCc1ccccc1S(C)(=O)=O, computed (gas phase, 298.15 K, ±0.02 eV)

bond	radicals formed	bond dissociation enthalpy (eV)
C-H	CCc1ccc[c]c1S(C)(=O)=O + [H]	4.938
C-H	CCc1cc[c]cc1S(C)(=O)=O + [H]	4.919
C-H	CCc1c[c]ccc1S(C)(=O)=O + [H]	4.890
C-H	CCc1[c]cccc1S(C)(=O)=O + [H]	4.889
C-H	[CH2]S(=O)(=O)c1ccccc1CC + [H]	4.513
C-C	[CH2]C + CS(=O)(=O)c1[c]cccc1	4.463
C-H	[CH2]Cc1ccccc1S(C)(=O)=O + [H]	4.413
C-H	C[CH]c1ccccc1S(C)(=O)=O + [H]	3.801
C-S	CCc1[c]cccc1 + C[S](=O)=O	3.549
C-C	[CH3] + [CH2]c1ccccc1S(C)(=O)=O	3.371
C-S	CCc1ccccc1[S](=O)=O + [CH3]	3.093